## Calculated reaction enthalpies from bond strengths (gas phase, 298.15 K, bond dissociation enthalpies in kJ/mol, from a machine-learned potential, ±2 kJ/mol)

N#CC(CF)C(N)=O + Cl -> N#CC(CCl)C(N)=O + F
Broken: C-F in N#CC(CF)C(N)=O 469.6, Cl-H in Cl 431.1
Formed: C-Cl in N#CC(CCl)C(N)=O 351.7, F-H in F 570.3
ΔH = 900.7 - 922.0 = -21.3 kJ/mol

N#CC(CF)CCl + ClCl -> Cl + N#CC(CF)C(Cl)Cl
Broken: H-C in N#CC(CF)CCl 414.0, Cl-Cl in ClCl 242.0
Formed: H-Cl in Cl 431.1, C-Cl in N#CC(CF)C(Cl)Cl 329.6
ΔH = 656.0 - 760.7 = -104.7 kJ/mol

N#CC(CN)CBr + ClCl -> N#CC(Cl)CBr + NCCl
Broken: C-C in N#CC(CN)CBr 317.4, Cl-Cl in ClCl 242.0
Formed: C-Cl in N#CC(Cl)CBr 293.4, C-Cl in NCCl 342.8
ΔH = 559.4 - 636.2 = -76.8 kJ/mol

N#CC(COC(F)(F)F)C(=O)O + OO -> N#CC(O)(COC(F)(F)F)C(=O)O + O
Broken: C-H in N#CC(COC(F)(F)F)C(=O)O 373.0, O-O in OO 209.5
Formed: C-O in N#CC(O)(COC(F)(F)F)C(=O)O 348.8, H-O in O 496.4
ΔH = 582.5 - 845.2 = -262.7 kJ/mol

N#CC(COc1ccccc1)c1ccc(N)cc1 + Cl -> N#CC(c1ccc(N)cc1)C(Cl)Oc1ccccc1 + [H][H]
Broken: C-H in N#CC(COc1ccccc1)c1ccc(N)cc1 406.4, Cl-H in Cl 431.1
Formed: C-Cl in N#CC(c1ccc(N)cc1)C(Cl)Oc1ccccc1 344.6, H-H in [H][H] 435.4
ΔH = 837.5 - 780.0 = 57.5 kJ/mol

N#CC(CS)c1ccc(N)cc1 + CCl -> CS + N#CC(CCl)c1ccc(N)cc1
Broken: S-C in N#CC(CS)c1ccc(N)cc1 321.6, C-Cl in CCl 349.7
Formed: S-C in CS 311.1, C-Cl in N#CC(CCl)c1ccc(N)cc1 355.9
ΔH = 671.3 - 667.0 = 4.3 kJ/mol